Computed effects of one substituent (gas phase):

Length of the Br-C bond

substituent: molecule; length of the Br-C bond (Å)
- carboxymethyl: O=C(O)CCCC(Br)Br; 1.936
- ethynyl: C#CCCC(Br)Br; 1.938
- 4-aminophenyl: Nc1ccc(CCC(Br)Br)cc1; 1.936
- bromo: BrCCC(Br)Br; 1.937
- trifluoromethoxy: FC(F)(F)OCCC(Br)Br; 1.933
- fluoro: FCCC(Br)Br; 1.937
- allyl: C=CCCCC(Br)Br; 1.937
- H: CCC(Br)Br; 1.939

Length of the C-C bond

substituent: molecule; length of the C-C bond (Å)
- carboxymethyl: COC(=O)CC#CCC(=O)O; 1.454
- 2-oxopropyl: COC(=O)CC#CCC(C)=O; 1.455
- 2-hydroxyethyl: COC(=O)CC#CCCO; 1.454
- benzyl: COC(=O)CC#CCc1ccccc1; 1.455
- difluoromethyl: COC(=O)CC#CC(F)F; 1.454
- H: C#CCC(=O)OC; 1.455
- cyanomethyl: COC(=O)CC#CCC#N; 1.455
- chloromethyl: COC(=O)CC#CCCl; 1.455

Length of the C=O bond

substituent: molecule; length of the C=O bond (Å)
- methoxycarbonyl: COC(=O)c1cccc(NC(=O)CC(C)(C)C)c1; 1.217
- nitro: CC(C)(C)CC(=O)Nc1cccc([N+](=O)[O-])c1; 1.216
- methylsulfonyl: CC(C)(C)CC(=O)Nc1cccc(S(C)(=O)=O)c1; 1.216
- tert-butyl: CC(C)(C)CC(=O)Nc1cccc(C(C)(C)C)c1; 1.218
- methylthio: CSc1cccc(NC(=O)CC(C)(C)C)c1; 1.218
- dimethylamino: CN(C)c1cccc(NC(=O)CC(C)(C)C)c1; 1.219
- formyl: CC(C)(C)CC(=O)Nc1cccc(C=O)c1; 1.217
- isopropyl: CC(C)c1cccc(NC(=O)CC(C)(C)C)c1; 1.218